Calculated reaction enthalpies from bond strengths (gas phase, 298.15 K, bond dissociation enthalpies in kJ/mol, from a machine-learned potential, ±2 kJ/mol):

CC(O)C(O)CC(=O)O + ClCl -> CCl + O=C(O)CC(O)C(O)Cl; broken C-C in CC(O)C(O)CC(=O)O 364.8, Cl-Cl in ClCl 242.0; formed C-Cl in CCl 349.7, C-Cl in O=C(O)CC(O)C(O)Cl 342.7; ΔH 606.8 - 692.4 = -85.6 kJ/mol

FC(F)c1snnc1Cl + N -> NCl + FC(F)c1cnns1; broken Cl-C in FC(F)c1snnc1Cl 408.4, N-H in N 448.6; formed Cl-N in NCl 256.4, C-H in FC(F)c1cnns1 489.6; ΔH 857.0 - 746.0 = 111.0 kJ/mol